One bond to hydrogen stretched or pressed: calculated positions (Å) and forces (eV/Å, ±0.009); atoms in the order of the SMILES, hydrogens last

molecule,bond,relaxed length (Å),length (Å),"force on H, away from its neighbour (eV/Å)",energy above the relaxed shape (eV)
OOc1ccc(C2CC2)cc1,O1–H12,0.96,1.16,-4.99,0.60
C=C/C=C\C(=O)c1ccccc1,C1–H14,1.08,1.19,-2.77,0.17
FC(F)(F)OCO[SiH2][SiH3],C6–H10,1.09,1.20,-2.63,0.16

## OOc1ccc(C2CC2)cc1

O1: at (-4.07, 1.16, -1.04); force (-3.61, -2.48, 2.44)
O2: at (-3.34, 0.03, -1.58); force (0.03, 0.04, -0.03)
C3: at (-2.08, -0.04, -1.02); force (-0.07, 0.02, 0.01)
C4: at (-1.33, -1.13, -1.43); force (0.04, -0.05, -0.02)
C5: at (-0.04, -1.28, -0.95); force (-0.01, 0.03, 0.01)
C6: at (0.52, -0.36, -0.05); force (-0.04, 0.01, 0.00)
C7: at (1.91, -0.56, 0.43); force (0.02, -0.02, -0.01)
C8: at (2.81, 0.62, 0.65); force (0.01, 0.02, -0.01)
C9: at (2.30, -0.15, 1.83); force (0.01, -0.02, 0.02)
C10: at (-0.27, 0.72, 0.34); force (0.03, -0.03, -0.03)
C11: at (-1.56, 0.90, -0.13); force (0.00, 0.01, 0.02)
H12: at (-4.90, 0.59, -0.47); force (3.61, 2.45, -2.42)
H13: at (-1.76, -1.84, -2.12); force (0.00, 0.01, 0.01)
H14: at (0.55, -2.13, -1.27); force (0.01, -0.02, -0.01)
H15: at (2.38, -1.45, 0.05); force (-0.01, 0.01, 0.01)
H16: at (3.85, 0.52, 0.38); force (-0.01, 0.00, 0.00)
H17: at (2.39, 1.60, 0.46); force (0.00, -0.01, 0.00)
H18: at (1.54, 0.31, 2.44); force (0.00, 0.00, -0.01)
H19: at (2.99, -0.78, 2.36); force (-0.02, 0.01, -0.01)
H20: at (0.13, 1.45, 1.03); force (0.00, 0.01, 0.01)
H21: at (-2.15, 1.74, 0.17); force (0.00, 0.00, 0.00)

## C=C/C=C\C(=O)c1ccccc1

C1: at (-4.40, -1.69, -0.21); force (-0.11, -2.35, 0.95)
C2: at (-3.21, -1.09, -0.33); force (-0.05, -0.17, 0.07)
C3: at (-1.99, -1.75, 0.08); force (0.04, 0.00, 0.00)
C4: at (-0.73, -1.28, 0.02); force (0.02, -0.02, 0.01)
C5: at (-0.34, 0.03, -0.55); force (0.01, 0.01, 0.00)
O6: at (-1.06, 0.66, -1.31); force (-0.01, 0.00, 0.01)
C7: at (1.00, 0.59, -0.16); force (0.02, 0.01, 0.01)
C8: at (1.70, 0.15, 0.96); force (-0.02, 0.00, -0.02)
C9: at (2.92, 0.72, 1.29); force (0.02, -0.02, 0.04)
C10: at (3.46, 1.72, 0.49); force (-0.02, 0.02, -0.04)
C11: at (2.76, 2.17, -0.63); force (0.01, -0.01, 0.02)
C12: at (1.54, 1.61, -0.95); force (-0.02, -0.02, 0.00)
H13: at (-5.31, -1.20, -0.50); force (-0.06, -0.07, 0.02)
H14: at (-4.49, -2.79, 0.23); force (0.20, 2.57, -1.02)
H15: at (-3.13, -0.09, -0.74); force (-0.02, 0.01, -0.01)
H16: at (-2.12, -2.74, 0.51); force (-0.02, 0.02, -0.01)
H17: at (0.07, -1.90, 0.40); force (-0.02, 0.01, -0.01)
H18: at (1.29, -0.62, 1.59); force (0.00, 0.00, 0.00)
H19: at (3.46, 0.38, 2.17); force (-0.01, 0.00, -0.01)
H20: at (4.42, 2.16, 0.74); force (0.01, 0.00, 0.00)
H21: at (3.18, 2.95, -1.25); force (0.00, 0.00, 0.00)
H22: at (0.97, 1.94, -1.81); force (0.01, 0.00, 0.01)

## FC(F)(F)OCO[SiH2][SiH3]

F1: at (-0.12, 1.92, -0.65); force (-0.01, 0.00, -0.01)
C2: at (-0.08, 1.18, -1.77); force (0.03, 0.05, 0.00)
F3: at (-1.26, 1.27, -2.36); force (0.01, -0.01, 0.01)
F4: at (0.83, 1.74, -2.57); force (-0.02, -0.01, 0.01)
O5: at (0.17, -0.11, -1.53); force (0.06, -0.11, 0.03)
C6: at (1.44, -0.42, -0.94); force (0.29, -2.26, -0.52)
O7: at (1.44, -0.26, 0.43); force (0.00, -0.05, -0.16)
Si8: at (0.40, -1.08, 1.43); force (-0.02, -0.02, 0.00)
Si9: at (-1.66, -0.02, 1.68); force (0.01, 0.01, -0.02)
H10: at (1.62, -1.56, -1.25); force (-0.39, 2.51, 0.67)
H11: at (2.21, 0.23, -1.37); force (0.02, -0.10, -0.02)
H12: at (0.22, -2.44, 0.87); force (0.00, 0.00, 0.00)
H13: at (1.10, -1.17, 2.72); force (0.01, 0.01, 0.00)
H14: at (-1.46, 1.36, 2.18); force (0.00, 0.01, 0.01)
H15: at (-2.40, 0.02, 0.41); force (0.00, 0.00, 0.00)
H16: at (-2.44, -0.78, 2.68); force (-0.01, -0.01, 0.00)